Computed enthalpies of isomers of C10H22BF2N3O2 (isolated molecules, 298.15 K, machine-learned potential, ±0.012 eV):

isomer: relative enthalpy (eV)
- CC[C@H]1[C@H](NN)[C@H](C)[C@@H](C(F)(F)CN)[C@@H]1B(O)O: 0.000
- CC[C@H]1[C@H](NN)[C@@H](C)[C@H](C(F)(F)CN)[C@@H]1B(O)O: 0.268
- CC[C@H]1[C@H](NN)[C@@H](C)[C@H](C(F)(F)CN)[C@H]1B(O)O: 0.338
- CC[C@H]1[C@H](NN)[C@H](C)[C@@H](C(F)(F)CN)[C@H]1B(O)O: 0.428